Bond dissociation enthalpy by substituent (computed, isolated molecules, 298.15 K, from a machine-learned potential, ±1.9 kJ/mol):

substituent     molecule                 product                          bond dissociation enthalpy (kJ/mol)
amino           Nc1cccc(O)c1             Nc1c[c]cc(O)c1 + [H]             470.8
benzyl          Oc1cccc(Cc2ccccc2)c1     Oc1c[c]cc(Cc2ccccc2)c1 + [H]     471.0
aminomethyl     NCc1cccc(O)c1            NCc1c[c]cc(O)c1 + [H]            471.0
2-hydroxyethyl  OCCc1cccc(O)c1           OCCc1c[c]cc(O)c1 + [H]           471.3
chloromethyl    Oc1cccc(CCl)c1           Oc1c[c]cc(CCl)c1 + [H]           472.5
chloro          Oc1cccc(Cl)c1            Oc1c[c]cc(Cl)c1 + [H]            472.5
carbamoyl       NC(=O)c1cccc(O)c1        NC(=O)c1c[c]cc(O)c1 + [H]        472.6
nitro           O=[N+]([O-])c1cccc(O)c1  O=[N+]([O-])c1c[c]cc(O)c1 + [H]  475.1

substituent  molecule             product                      bond dissociation enthalpy (kJ/mol)
vinyl        C=Cc1ccncc1SC        C=Cc1[c]cncc1SC + [H]        470.5
benzyl       CSc1cnccc1Cc1ccccc1  CSc1cnc[c]c1Cc1ccccc1 + [H]  471.0
aminomethyl  CSc1cnccc1CN         CSc1cnc[c]c1CN + [H]         471.3
methoxy      COc1ccncc1SC         COc1[c]cncc1SC + [H]         472.9
amino        CSc1cnccc1N          CSc1cnc[c]c1N + [H]          473.8
acetamido    CSc1cnccc1NC(C)=O    CSc1cnc[c]c1NC(C)=O + [H]    475.5
ethynyl      C#Cc1ccncc1SC        C#Cc1[c]cncc1SC + [H]        476.9
chloro       CSc1cnccc1Cl         CSc1cnc[c]c1Cl + [H]         478.4

substituent      molecule             product                    bond dissociation enthalpy (kJ/mol)
isopropenyl      C=C(C)CC(=O)S        C=C(C)C[C]=O + [SH]        310.0
trimethylsilyl   C[Si](C)(C)CC(=O)S   C[Si](C)(C)C[C]=O + [SH]   311.3
2-thienyl        O=C(S)Cc1cccs1       O=[C]Cc1cccs1 + [SH]       311.5
4-fluorophenyl   O=C(S)Cc1ccc(F)cc1   O=[C]Cc1ccc(F)cc1 + [SH]   312.0
2-hydroxyethyl   O=C(S)CCCO           O=[C]CCCO + [SH]           312.5
methoxymethyl    COCCC(=O)S           COCC[C]=O + [SH]           312.5
aminomethyl      NCCC(=O)S            NCC[C]=O + [SH]            312.7
4-methoxyphenyl  COc1ccc(CC(=O)S)cc1  COc1ccc(C[C]=O)cc1 + [SH]  313.5